Effects of one substituent (computed, gas phase, 298.15 K, ±0.02 eV)

Bond dissociation enthalpy

substituent: molecule | product | bond dissociation enthalpy (eV)
aminomethyl: NCCC(N)CC1CC1 | NCCC(N)[CH]C1CC1 + [H] | 4.184
bromo: NC(CBr)CC1CC1 | NC([CH]C1CC1)CBr + [H] | 4.185
methyl: CCC(N)CC1CC1 | CCC(N)[CH]C1CC1 + [H] | 4.216
cyano: N#CCC(N)CC1CC1 | N#CCC(N)[CH]C1CC1 + [H] | 4.224
dimethylamino: CN(C)CC(N)CC1CC1 | CN(C)CC(N)[CH]C1CC1 + [H] | 4.235
ethyl: CCCC(N)CC1CC1 | CCCC(N)[CH]C1CC1 + [H] | 4.235
tert-butyl: CC(C)(C)CC(N)CC1CC1 | CC(C)(C)CC(N)[CH]C1CC1 + [H] | 4.247
carboxy: NC(CC(=O)O)CC1CC1 | NC([CH]C1CC1)CC(=O)O + [H] | 4.248
hydroxymethyl: NC(CCO)CC1CC1 | NC([CH]C1CC1)CCO + [H] | 4.250
nitro: NC(CC1CC1)C[N+](=O)[O-] | NC([CH]C1CC1)C[N+](=O)[O-] + [H] | 4.250
H: CC(N)CC1CC1 | CC(N)[CH]C1CC1 + [H] | 4.258
methoxycarbonyl: COC(=O)CC(N)CC1CC1 | COC(=O)CC(N)[CH]C1CC1 + [H] | 4.274

Deprotonation enthalpy

substituent: molecule | product | deprotonation enthalpy (eV)
nitro: N#CCSC[N+](=O)[O-] | N#C[CH-]SC[N+](=O)[O-] | 14.858
carboxy: N#CCSCC(=O)O | N#C[CH-]SCC(=O)O | 15.006
formyl: N#CCSCC=O | N#C[CH-]SCC=O | 15.115
trifluoromethyl: N#CCSCC(F)(F)F | N#C[CH-]SCC(F)(F)F | 15.122
acetyl: CC(=O)CSCC#N | CC(=O)CS[CH-]C#N | 15.132
chloro: N#CCSCCl | N#C[CH-]SCCl | 15.170
acetoxy: CC(=O)OCSCC#N | CC(=O)OCS[CH-]C#N | 15.231
methoxy: COCSCC#N | COCS[CH-]C#N | 15.418
tert-butyl: CC(C)(C)CSCC#N | CC(C)(C)CS[CH-]C#N | 15.463
ethyl: CCCSCC#N | CCCS[CH-]C#N | 15.470
dimethylamino: CN(C)CSCC#N | CN(C)CS[CH-]C#N | 15.487
cyclopropyl: N#CCSCC1CC1 | N#C[CH-]SCC1CC1 | 15.507

Proton affinity

substituent: molecule | product | proton affinity (eV)
nitro: O=[N+]([O-])c1cnccn1 | O=[N+]([O-])c1cncc[nH+]1 | 8.494
trifluoromethyl: FC(F)(F)c1cnccn1 | FC(F)(F)c1cncc[nH+]1 | 8.646
methylsulfonyl: CS(=O)(=O)c1cnccn1 | CS(=O)(=O)c1cncc[nH+]1 | 8.846
formyl: O=Cc1cnccn1 | O=Cc1cncc[nH+]1 | 8.928
carboxy: O=C(O)c1cnccn1 | O=C(O)c1cncc[nH+]1 | 8.997
carbamoyl: NC(=O)c1cnccn1 | NC(=O)c1cncc[nH+]1 | 9.070
vinyl: C=Cc1cnccn1 | C=Cc1cncc[nH+]1 | 9.262
ethyl: CCc1cnccn1 | CCc1cncc[nH+]1 | 9.338
cyclopropyl: c1cnc(C2CC2)cn1 | c1c[nH+]c(C2CC2)cn1 | 9.339
hydroxymethyl: OCc1cnccn1 | OCc1cncc[nH+]1 | 9.400
benzyl: c1ccc(Cc2cnccn2)cc1 | c1ccc(Cc2cncc[nH+]2)cc1 | 9.578
dimethylamino: CN(C)c1cnccn1 | CN(C)c1cncc[nH+]1 | 9.679